Computed vibrations of CN[C@H]1[C@@H](C#N)CCCN[C@@H]1COC, C10H19N3O (gas phase, harmonic)

Frequencies (harmonic, cm-1): 39, 60, 68, 96, 119, 125, 135, 169, 205, 230, 236, 258, 277, 319, 321, 355, 384, 398, 448, 490, 529, 617, 650, 678, 714, 748, 790, 827, 858, 911, 931, 974, 996, 1006, 1042, 1052, 1078, 1110, 1144, 1148, 1159, 1165, 1174, 1185, 1202, 1211, 1224, 1238, 1260, 1273, 1293, 1310, 1324, 1333, 1348, 1366, 1389, 1401, 1402, 1417, 1418, 1461, 1478, 1490, 1497, 1499, 1504, 1505, 1507, 1508, 1513, 1524, 1532, 2282, 2982, 2996, 3010, 3021, 3031, 3040, 3044, 3048, 3052, 3058, 3070, 3072, 3076, 3088, 3095, 3124, 3136, 3506, 3562
Zero-point energy: 184.3 kcal/mol
Entropy at 298.15 K (vibrations below 60 cm^-1 counted as 60): 512.2 J/(mol K)
Rotational constants (GHz): 0.885, 0.555, 0.412